Electron affinities of radicals (calculated, isolated molecules, 298.15 K, ±0.5 kcal/mol)

radical	anion	electron affinity (kcal/mol)
COC(=O)NCC[NH]	COC(=O)NCC[NH-]	31.2
COC(=O)N[CH]C=O	COC(=O)N[CH-]C=O	41.0
COC(=O)[N]CC1CC1	COC(=O)[N-]CC1CC1	61.7
COC(=O)[N]CCN	COC(=O)[N-]CCN	64.0
COC(=O)[N]CC=O	COC(=O)[N-]CC=O	71.7